# Computed bond lengths and angles (gas phase, atoms numbered as in the SMILES, hydrogens last)

## CC(=O)O/C=C/C=C\C=C\[S@](C)=O

| bond | length (Å) |
| --- | --- |
| C1-C2 | 1.495 |
| C2=O3 | 1.199 |
| C2-O4 | 1.366 |
| O4-C5 | 1.374 |
| C5=C6 | 1.336 |
| C6-C7 | 1.446 |
| C7=C8 | 1.351 |
| C8-C9 | 1.447 |
| C9=C10 | 1.339 |
| C10-S11 | 1.771 |
| S11-C12 | 1.800 |
| S11=O13 | 1.481 |

| angle | value (degrees) |
| --- | --- |
| C1-C2-O3 | 126.5 |
| C1-C2-O4 | 110.0 |
| O3-C2-O4 | 123.5 |
| C2-O4-C5 | 117.1 |
| O4-C5-C6 | 119.4 |
| C5-C6-C7 | 120.9 |
| C6-C7-C8 | 126.0 |
| C7-C8-C9 | 124.9 |
| C8-C9-C10 | 123.7 |
| C9-C10-S11 | 119.0 |
| C10-S11-C12 | 96.1 |
| C10-S11-O13 | 107.2 |
| C12-S11-O13 | 106.7 |

## CC(=O)O/C=C/C=C/C=C/[N+](=O)[O-]

| bond | length (Å) |
| --- | --- |
| C1-C2 | 1.495 |
| C2=O3 | 1.198 |
| C2-O4 | 1.370 |
| O4-C5 | 1.371 |
| C5=C6 | 1.337 |
| C6-C7 | 1.441 |
| C7=C8 | 1.349 |
| C8-C9 | 1.440 |
| C9=C10 | 1.337 |
| C10-N11 | 1.447 |
| N11=O12 | 1.227 |
| N11-O13 | 1.223 |

| angle | value (degrees) |
| --- | --- |
| C1-C2-O3 | 126.8 |
| C1-C2-O4 | 109.9 |
| O3-C2-O4 | 123.3 |
| C2-O4-C5 | 117.0 |
| O4-C5-C6 | 119.4 |
| C5-C6-C7 | 121.6 |
| C6-C7-C8 | 123.6 |
| C7-C8-C9 | 122.4 |
| C8-C9-C10 | 122.8 |
| C9-C10-N11 | 120.8 |
| C10-N11-O12 | 115.8 |
| C10-N11-O13 | 119.3 |
| O12-N11-O13 | 124.9 |

## CC(=O)O/C=C/C=C/C=C\[N+](=O)[O-]

| bond | length (Å) |
| --- | --- |
| C1-C2 | 1.495 |
| C2=O3 | 1.198 |
| C2-O4 | 1.370 |
| O4-C5 | 1.370 |
| C5=C6 | 1.338 |
| C6-C7 | 1.440 |
| C7=C8 | 1.351 |
| C8-C9 | 1.441 |
| C9=C10 | 1.343 |
| C10-N11 | 1.445 |
| N11=O12 | 1.227 |
| N11-O13 | 1.226 |

| angle | value (degrees) |
| --- | --- |
| C1-C2-O3 | 126.7 |
| C1-C2-O4 | 110.0 |
| O3-C2-O4 | 123.3 |
| C2-O4-C5 | 116.9 |
| O4-C5-C6 | 119.7 |
| C5-C6-C7 | 121.2 |
| C6-C7-C8 | 123.6 |
| C7-C8-C9 | 120.2 |
| C8-C9-C10 | 130.7 |
| C9-C10-N11 | 125.4 |
| C10-N11-O12 | 115.6 |
| C10-N11-O13 | 119.9 |
| O12-N11-O13 | 124.5 |

## CC(=O)O/C=C/C=C\C=C/[N+](=O)[O-]

| bond | length (Å) |
| --- | --- |
| C1-C2 | 1.494 |
| C2=O3 | 1.197 |
| C2-O4 | 1.371 |
| O4-C5 | 1.370 |
| C5=C6 | 1.338 |
| C6-C7 | 1.443 |
| C7=C8 | 1.354 |
| C8-C9 | 1.443 |
| C9=C10 | 1.343 |
| C10-N11 | 1.446 |
| N11=O12 | 1.227 |
| N11-O13 | 1.225 |

| angle | value (degrees) |
| --- | --- |
| C1-C2-O3 | 126.8 |
| C1-C2-O4 | 110.0 |
| O3-C2-O4 | 123.3 |
| C2-O4-C5 | 117.0 |
| O4-C5-C6 | 119.4 |
| C5-C6-C7 | 120.6 |
| C6-C7-C8 | 127.3 |
| C7-C8-C9 | 123.1 |
| C8-C9-C10 | 130.3 |
| C9-C10-N11 | 125.8 |
| C10-N11-O12 | 115.4 |
| C10-N11-O13 | 120.0 |
| O12-N11-O13 | 124.6 |

## CC(=O)O/C=C/C=C/C=C/[SiH3]

| bond | length (Å) |
| --- | --- |
| C1-C2 | 1.496 |
| C2=O3 | 1.199 |
| C2-O4 | 1.364 |
| O4-C5 | 1.376 |
| C5=C6 | 1.336 |
| C6-C7 | 1.444 |
| C7=C8 | 1.348 |
| C8-C9 | 1.447 |
| C9=C10 | 1.348 |
| C10-Si11 | 1.849 |

| angle | value (degrees) |
| --- | --- |
| C1-C2-O3 | 126.5 |
| C1-C2-O4 | 109.9 |
| O3-C2-O4 | 123.6 |
| C2-O4-C5 | 117.2 |
| O4-C5-C6 | 119.2 |
| C5-C6-C7 | 122.2 |
| C6-C7-C8 | 123.6 |
| C7-C8-C9 | 123.2 |
| C8-C9-C10 | 124.4 |
| C9-C10-Si11 | 123.0 |